Calculated forces (±0.009 eV/Å), one bond to hydrogen stretched or pressed. Atoms in the order of the SMILES, hydrogens last

molecule,bond,relaxed length (Å),length (Å),"force on H, away from its neighbour (eV/Å)",energy above the relaxed shape (eV)
C=C/C=C(\C(=O)C(=O)OC)P(C)C,C1–H14,1.082,1.407,-4.757,1.040